Computed weakest bonds (gas phase, 298.15 K, from a machine-learned potential, ±0.02 eV)

molecule: weakest bond | bond dissociation enthalpy (eV)
- O=[N+]([O-])OCC(F)F: N-O | 1.723